**Calculated reaction enthalpies from bond strengths (gas phase, 298.15 K, bond dissociation enthalpies in kJ/mol, from a machine-learned potential, ±1.9 kJ/mol)**

OCCC1CC1 + Cl -> OCCC1CC1Cl + [H][H]: ΔH 65.3 kJ/mol
  broken: C-H in OCCC1CC1 455.1, Cl-H in Cl 431.1
  formed: C-Cl in OCCC1CC1Cl 385.5, H-H in [H][H] 435.4

FC(F)(F)CN=C=S + OO -> OC(F)(F)F + OCN=C=S: ΔH -267.9 kJ/mol
  broken: C-C in FC(F)(F)CN=C=S 363.2, O-O in OO 209.5
  formed: C-O in OC(F)(F)F 479.6, C-O in OCN=C=S 361.0

CC(C)CNCO + ClCl -> CCl + CC(Cl)CNCO: ΔH -100.4 kJ/mol
  broken: C-C in CC(C)CNCO 370.4, Cl-Cl in ClCl 242.0
  formed: C-Cl in CCl 349.7, C-Cl in CC(Cl)CNCO 363.1

COC(C)CBr + C -> CC(C)CBr + CO: ΔH -13.4 kJ/mol
  broken: C-O in COC(C)CBr 344.0, C-H in C 438.0
  formed: C-C in CC(C)CBr 357.3, O-H in CO 438.1